**Tautomeric equilibria, computed (gas phase, 298.15 K, ±0.02 eV)**

tautomer A: tautomer B | ΔH (A to B) (eV) | ΔG (A to B) (eV)
C=CC(O)C(O)=C1C=CC(=N)C=C1: CCC(=O)C(=O)c1ccc(N)cc1 | -1.731 | -1.761
CCC(=O)C(O)=C1C=CC(=N)C=C1: CCC(=O)C(=O)c1ccc(N)cc1 | -0.951 | -1.000
CC=C(O)C(=O)C1C=CC(=N)C=C1: CCC(=O)C(=O)c1ccc(N)cc1 | -1.376 | -1.390
C=CC(O)=C(O)C1=CCC(=N)C=C1: CCC(=O)C(=O)c1ccc(N)cc1 | -1.965 | -1.995
CN(C)C(=O)C(=N)O: CN(C)C(=O)C(N)=O | -0.499 | -0.517
COC(=O)C(O)=C1CC1: COC(=O)C(=O)C1CC1 | -0.652 | -0.656
COC(=O)C(O)=C1CO1: COC(=O)C(=O)C1CO1 | -0.443 | -0.450
COC(=O)C(O)=CCO: COC(=O)C(=O)CCO | -0.153 | -0.146
C=c1ccc(=C(O)C(=O)OC)cc1: COC(=O)C(=O)c1ccc(C)cc1 | -0.863 | -0.920
C=C1C=CC(C(=O)C(=O)OC)C=C1: COC(=O)C(=O)c1ccc(C)cc1 | -1.334 | -1.361